**Conformers of COCNC(=O)NCCO (calculated, isolated molecules, atoms numbered as in the SMILES, hydrogens last, ±0.004 eV)**

conformer: shape, ΔE (eV)
1: C1-O2-C3-N4 -71°; O2-C3-N4-C5 94°; C3-N4-C5-O6 10°; N4-C5-N7-C8 -168°; C5-N7-C8-C9 -168°, 0.000
2: C1-O2-C3-N4 70°; O2-C3-N4-C5 -97°; C3-N4-C5-O6 -9°; N4-C5-N7-C8 -170°; C5-N7-C8-C9 -163°, 0.017
3: C1-O2-C3-N4 67°; O2-C3-N4-C5 73°; C3-N4-C5-O6 163°; N4-C5-N7-C8 -171°; C5-N7-C8-C9 -149°; hydrogen bond N7-H···O2 2.15 Å, 0.020
4: C1-O2-C3-N4 174°; O2-C3-N4-C5 -82°; C3-N4-C5-O6 -19°; N4-C5-N7-C8 166°; C5-N7-C8-C9 73°; hydrogen bond O10-H···O6 1.86 Å, 0.021
5: C1-O2-C3-N4 70°; O2-C3-N4-C5 -100°; C3-N4-C5-O6 -6°; N4-C5-N7-C8 -171°; C5-N7-C8-C9 -174°, 0.029